Tautomers (calculated, gas phase, 298.15 K, ±1.5 to 4 kJ/mol):

tautomer A: tautomer B, ΔH (A to B) (kJ/mol), ΔG (A to B) (kJ/mol)
COC(O)=CC(C)F: COC(=O)CC(C)F, -104, -104
OC1=CC(O)CN1O: O=C1CC(O)CN1O, -85, -85
CC(O)=NC(CS)CC=CO: CC(=O)NC(CS)CCC=O, -77, -78
C=C(O)NC(CS)CC=CO: CC(=O)NC(CS)CCC=O, -134, -140
CC(=O)NC(CS)CC=CO: CC(=O)NC(CS)CCC=O, -30, -28
CC(O)=NC(CS)CCC=O: CC(=O)NC(CS)CCC=O, -52, -55
C=C(C)CC(C)OC(O)=Cc1ccc(C#N)cc1: C=C(C)CC(C)OC(=O)Cc1ccc(C#N)cc1, -91, -89
CC1CC=C(O)C(C(C)C)C1: CC1CCC(=O)C(C(C)C)C1, -42, -42
CC1CCC(O)=C(C(C)C)C1: CC1CCC(=O)C(C(C)C)C1, -38, -37
CC1CCC(B(O)O)([N+](=O)[O-])C(C)(C(=O)N=c2[nH]c(C#N)co2)C1: CC1CCC(B(O)O)([N+](=O)[O-])C(C)(C(=O)Nc2nc(C#N)co2)C1, -12, -14
CC1CCC(B(O)O)([N+](=O)[O-])C(C)(C(O)=Nc2nc(C#N)co2)C1: CC1CCC(B(O)O)([N+](=O)[O-])C(C)(C(=O)Nc2nc(C#N)co2)C1, -20, -21
OC1=NC(CF)C1c1ccc(Cl)cc1: O=C1NC(CF)C1c1ccc(Cl)cc1, -63, -64
OC1=C(c2ccc(Cl)cc2)C(CF)N1: O=C1NC(CF)C1c1ccc(Cl)cc1, -104, -103
O=CC(N=C(O)c1ccccc1)c1ccccc1: O=CC(NC(=O)c1ccccc1)c1ccccc1, -54, -55
O=C(NC(=CO)c1ccccc1)c1ccccc1: O=CC(NC(=O)c1ccccc1)c1ccccc1, -6, -10
OC=C(N=C(O)c1ccccc1)c1ccccc1: O=CC(NC(=O)c1ccccc1)c1ccccc1, -54, -56